Electron affinities of radicals (computed, isolated molecules, 298.15 K, ±1.8 kJ/mol):

radical       anion          electron affinity (kJ/mol)
[NH]c1nccnn1  [NH-]c1nccnn1  265